## Geometry (computed, gas phase, Å, at the energy minimum)

### C=C(c1cnccc1SC)C(C)(C)CC, C13H19NS

34
C=C(c1cnccc1SC)C(C)(C)CC C13H19NS
C 0.0983 -0.3979 -0.9591
H 1.7468 -2.1735 0.0198
H -3.4520 -3.6182 0.2266
N 0.0056 0.3826 -3.2521
C 0.5531 0.3638 -2.0337
H 0.5841 2.3378 -0.2973
H -1.2280 1.9300 2.0153
C 0.7767 -0.3407 0.3702
H 2.9075 3.0515 -0.0575
H 0.6120 -0.2220 3.1453
H 0.7968 2.9726 1.3127
H 2.9193 1.2895 -0.1237
C -3.0361 -3.0052 -0.5693
C -1.0560 -0.4016 -3.4332
H -2.8154 -3.6401 -1.4239
H 0.8273 1.5254 3.2843
H -1.4819 1.2261 0.4166
C 1.0579 0.6529 2.6718
H 2.1016 -1.3890 1.6519
C -1.0009 -1.2442 -1.1883
C 1.0804 2.1459 0.6558
H 3.1169 2.1153 1.4147
C 2.5905 2.1480 0.4619
C 0.4910 0.8590 1.2696
H -2.4342 -1.8520 -2.6940
C -1.5863 -1.2300 -2.4532
C -1.0241 1.0583 1.3919
S -1.5424 -2.2811 0.1208
H -1.4980 0.1889 1.8457
H -1.5045 -0.3806 -4.4184
H -3.7575 -2.2385 -0.8420
H 1.4247 0.9921 -1.9015
H 2.1390 0.5248 2.6695
C 1.5880 -1.3499 0.7029

Rotational constants (GHz): 0.777, 0.439, 0.330

### C=C(c1cnccn1)N(C)C, C8H11N3

22
C=C(c1cnccn1)N(C)C C8H11N3
H 2.4808 0.2781 2.1618
C 2.6100 0.0479 1.0955
H -0.2915 2.5887 0.7385
H 1.3153 2.1565 1.5549
H 3.0105 0.9269 0.5955
H 1.6542 -2.3860 0.8478
C 0.4846 1.8662 0.9324
H -3.6332 -0.4153 -2.7972
C -2.9449 0.6442 -1.0510
H 0.6898 -1.5457 2.0802
H -0.0172 -1.9344 0.5043
C 0.3893 0.6461 0.3819
C -0.6294 -0.5185 -1.5966
C 0.8950 -1.6220 1.0050
H -3.8954 1.1150 -0.8372
C -0.7695 0.3280 -0.4900
N -1.9401 0.9135 -0.2194
H 0.3285 -0.9724 -1.8105
N -1.6359 -0.7914 -2.4235
N 1.3728 -0.3552 0.4609
C -2.8002 -0.2043 -2.1405
H 3.3266 -0.7661 1.0070

Rotational constants (GHz): 2.466, 0.752, 0.640

### C=C(c1cncnc1)[C@H](O)[C@H]1CC[C@@H]([C@H](C)CC(N)=O)C1, C16H23N3O2

44
C=C(c1cncnc1)[C@H](O)[C@H]1CC[C@@H]([C@H](C)CC(N)=O)C1 C16H23N3O2
H -1.5773 -2.0465 -2.1956
C 3.0294 -2.0377 1.1215
H 0.5846 -2.8239 -0.4954
C 2.5007 0.3679 0.7143
H -1.4468 0.7052 2.0694
C -3.4995 2.0559 0.7261
C -2.3761 -1.4866 -0.4049
H 0.8790 -2.1468 -4.5395
H 0.0939 0.4786 -0.5407
H -3.3556 -0.6565 1.2626
C 0.9122 2.1946 1.5742
H 2.6202 0.9965 -0.1789
H 1.1035 2.4590 2.6120
H 3.0781 -3.0719 0.8115
H -0.2180 -0.8401 0.5967
C -2.4860 1.0291 0.2273
C 1.0900 -2.3231 -1.3133
H 3.3558 -1.7859 2.1205
H -2.2139 1.2898 -0.8034
C -3.1564 -0.3557 0.2345
H -0.6031 2.9434 0.2003
H -3.7653 1.8515 1.7650
H -4.1176 -0.2783 -0.2804
H 1.5965 2.7903 0.9691
C 1.1503 0.6871 1.3398
N 0.6384 -2.5840 -2.5430
H -4.4143 2.0213 0.1344
O 3.4758 0.7134 1.6838
C 2.6421 -0.7859 -2.2006
H -1.0686 3.1049 1.8862
H 3.4382 -0.0562 -2.1076
C -1.2054 1.0676 1.0619
C 2.5886 -1.0877 0.2922
H 4.3394 0.4719 1.3412
C 2.1160 -1.4109 -1.0716
C 1.2370 -1.9343 -3.5410
C -0.0510 0.2296 0.5174
N -2.1950 -1.3877 -1.7466
N 2.2220 -1.0440 -3.4390
H -2.4657 -0.5604 -2.2425
H -3.1024 3.0678 0.6737
O -1.9482 -2.4351 0.2331
H 1.1316 0.1583 2.2969
C -0.5570 2.4554 1.1782

Rotational constants (GHz): 0.366, 0.278, 0.192